**Calculated bonds broken and formed (gas phase, 298.15 K, bond dissociation enthalpies in kJ/mol, machine-learned potential, ±2 kJ/mol)**

ClCOCc1ccccc1 + N -> Nc1ccccc1 + COCCl; broken C-C in ClCOCc1ccccc1 424.3, N-H in N 448.6; formed C-N in Nc1ccccc1 434.9, C-H in COCCl 411.1; ΔH 872.9 - 846.0 = 26.9 kJ/mol